Bonds broken and formed (computed, isolated molecules, 298.15 K, bond dissociation enthalpies in kJ/mol, ±2 kJ/mol):

COC1COC(C2CC2)C1 + hydrogen ([H][H]) -> OC1COC(C2CC2)C1 + methane (C)
Broken: O-C in COC1COC(C2CC2)C1 349.6, H-H in hydrogen ([H][H]) 435.4
Formed: O-H in OC1COC(C2CC2)C1 441.9, C-H in methane (C) 438.0
ΔH = 785.0 - 879.9 = -94.9 kJ/mol

C=CC(O)=CC(=O)CC1CCC1 + hydrogen ([H][H]) -> O=CCC1CCC1 + C=CC(=C)O
Broken: C-C in C=CC(O)=CC(=O)CC1CCC1 458.2, H-H in hydrogen ([H][H]) 435.4
Formed: C-H in O=CCC1CCC1 372.6, C-H in C=CC(=C)O 476.9
ΔH = 893.6 - 849.5 = 44.1 kJ/mol

N#CCOC(=O)O + hydrogen sulfide (S) -> O=C(O)OCS + hydrogen cyanide (C#N)
Broken: C-C in N#CCOC(=O)O 476.9, S-H in hydrogen sulfide (S) 380.5
Formed: C-S in O=C(O)OCS 313.8, C-H in hydrogen cyanide (C#N) 528.3
ΔH = 857.4 - 842.1 = 15.3 kJ/mol

O=c1ccn(CF)cc1 + water (O) -> O=c1ccn(O)cc1 + fluoromethane (CF)
Broken: N-C in O=c1ccn(CF)cc1 333.3, O-H in water (O) 496.4
Formed: N-O in O=c1ccn(O)cc1 202.8, C-H in fluoromethane (CF) 422.7
ΔH = 829.7 - 625.5 = 204.2 kJ/mol